Computed geometry and vibrations of C=CON[C@H]1[C@H](C#N)CCC[C@@H]1O, C9H14N2O2 (gas phase, Å, at the energy minimum)

Vibrational wavenumbers, cm⁻¹: 35, 64, 75, 118, 135, 162, 223, 231, 270, 308, 321, 371, 388, 405, 433, 448, 519, 540, 587, 592, 666, 718, 839, 855, 861, 866, 891, 933, 940, 968, 986, 1018, 1034, 1079, 1090, 1109, 1125, 1140, 1150, 1179, 1197, 1235, 1265, 1278, 1307, 1328, 1333, 1344, 1358, 1370, 1384, 1395, 1408, 1425, 1448, 1483, 1496, 1498, 1510, 1688, 2286, 2990, 3031, 3039, 3042, 3045, 3069, 3094, 3100, 3104, 3184, 3211, 3285, 3462, 3794
Zero-point energy: 143.2 kcal/mol
Entropy at 298.15 K (vibrations below 60 cm^-1 counted as 60): 468.3 J/(mol K)
Rotational constants (GHz): 0.998, 0.689, 0.463

27
C9H14N2O2
H 2.2397 0.5981 -0.7495
C 2.3111 -1.7028 1.2765
H 3.3548 -1.5089 -0.5520
O 1.6658 1.3682 -0.8137
C -1.4573 -0.5476 0.0556
H -1.2742 -0.6713 1.1249
N -2.3769 -2.8108 -0.8907
H -0.0515 3.1120 0.0555
H -3.3802 0.3892 0.3378
H -0.6408 2.3351 -1.4056
C -1.9950 -1.8124 -0.4480
C -0.4992 2.1971 -0.3306
C -2.4391 0.6082 -0.1653
C 0.4753 1.0548 -0.1250
H -0.2776 -0.1589 -1.7131
H 0.6759 0.9398 0.9481
C -1.8358 1.9116 0.3431
C 3.4005 -1.6288 0.5172
C -0.1119 -0.2573 -0.6358
H 4.3606 -1.7147 0.9992
H -1.6967 1.8467 1.4256
O 1.0041 -1.6192 0.8876
N 0.8812 -1.3177 -0.5109
H -2.5286 2.7330 0.1628
H 2.3464 -1.8567 2.3455
H -2.6543 0.6891 -1.2334
H 0.5036 -2.1759 -0.9056